Reaction enthalpies from bond strengths (calculated, isolated molecules, 298.15 K, bond dissociation enthalpies in kcal/mol, ±0.5 kcal/mol)

COC(=O)OC[SiH3] + OO -> COC(=O)O + OOC[SiH3]
Broken: C-O in COC(=O)OC[SiH3] 94.8, O-O in OO 50.1
Formed: C-O in COC(=O)O 111.9, O-O in OOC[SiH3] 37.4
ΔH = 144.9 - 149.3 = -4.4 kcal/mol

COCCOC(=O)OC + F -> COCCF + COC(=O)O
Broken: C-O in COCCOC(=O)OC 89.6, F-H in F 136.3
Formed: C-F in COCCF 112.4, O-H in COC(=O)O 110.2
ΔH = 225.9 - 222.6 = 3.3 kcal/mol

COCOC(=O)OC + O -> COCOC(=O)O + CO
Broken: C-O in COCOC(=O)OC 101.0, O-H in O 118.6
Formed: C-O in COCOC(=O)O 110.9, O-H in CO 104.7
ΔH = 219.6 - 215.6 = 4.0 kcal/mol

NCOC(=O)OCF + Cl -> NCl + COC(=O)OCF
Broken: N-C in NCOC(=O)OCF 92.0, Cl-H in Cl 103.0
Formed: N-Cl in NCl 61.3, C-H in COC(=O)OCF 100.4
ΔH = 195.0 - 161.7 = 33.3 kcal/mol